Calculated acidities (gas phase, 298.15 K, ±2 kJ/mol)

N#CCC#CCCc1ccccc1:

ion formed	atom	deprotonation enthalpy (kJ/mol)
N#C[CH-]C#CCCc1ccccc1	C	1468

C=CC(OC(=O)C[N+](=O)[O-])C1CCC1:

ion formed	atom	deprotonation enthalpy (kJ/mol)
C=CC(OC(=O)[CH-][N+](=O)[O-])C1CCC1	C	1407